# Vibrations of NS(=O)(=O)[C@@H]1CCCN[C@H]2CCS[C@H]21, C8H16N2O2S2 (computed, isolated molecules, harmonic)

Vibrational wavenumbers, cm⁻¹: 52, 59, 117, 146, 158, 196, 220, 240, 267, 282, 330, 343, 368, 389, 422, 459, 483, 501, 517, 560, 571, 627, 665, 710, 739, 763, 832, 841, 861, 871, 893, 938, 943, 966, 976, 1005, 1048, 1068, 1083, 1092, 1112, 1132, 1168, 1182, 1191, 1197, 1214, 1232, 1254, 1279, 1296, 1307, 1316, 1339, 1357, 1366, 1383, 1393, 1405, 1413, 1417, 1484, 1487, 1494, 1495, 1502, 1512, 1591, 2945, 2976, 3037, 3046, 3047, 3059, 3074, 3076, 3082, 3087, 3100, 3103, 3135, 3531, 3531, 3650
Zero-point energy: 6.918 eV
Entropy at 298.15 K (vibrations below 60 cm^-1 counted as 60): 476.9 J/(mol K)
Rotational constants (GHz): 0.803, 0.494, 0.350